Reaction enthalpies from bond strengths (calculated, isolated molecules, 298.15 K, bond dissociation enthalpies in kcal/mol, ±0.5 kcal/mol)

CC(=O)CC#CCS + Br -> CC(=O)CBr + C#CCS; broken C-C in CC(=O)CC#CCS 118.6, Br-H in Br 87.2; formed C-Br in CC(=O)CBr 62.5, C-H in C#CCS 133.4; ΔH 205.8 - 195.9 = 9.9 kcal/mol

C=Cc1c[nH]c(S)n1 + C -> Cc1c[nH]c(S)n1 + C=C; broken C-C in C=Cc1c[nH]c(S)n1 123.4, C-H in C 104.7; formed C-C in Cc1c[nH]c(S)n1 110.1, C-H in C=C 110.5; ΔH 228.1 - 220.6 = 7.5 kcal/mol